Geometry, computed (gas phase, Å, at the energy minimum)

30
C11H14F3NSi
H 2.02 -0.47 -2.67
H -0.02 -1.90 -2.55
H -1.84 -1.07 3.76
H -3.04 -3.16 0.44
C 1.52 0.25 -2.05
C -1.00 -2.18 -0.76
F 3.32 3.80 -0.76
N -1.36 -1.93 0.56
F 1.44 4.54 0.01
F 1.82 4.55 -2.11
H 2.98 1.78 -2.40
C -0.22 -1.45 -1.59
C 0.23 2.13 -0.46
C 1.99 3.84 -0.98
H -0.28 2.86 0.15
C -2.23 -2.94 1.13
H -1.68 -3.87 1.35
H -1.23 0.60 -0.11
H 0.18 -2.41 1.92
Si -0.89 -0.38 2.87
H -2.67 -2.57 2.05
H -1.57 0.81 2.31
H 0.28 0.03 3.66
H -1.42 -3.10 -1.17
C 1.41 2.46 -1.10
C 2.06 1.52 -1.90
C -0.30 0.86 -0.60
H 0.47 -0.99 0.94
C -0.30 -1.52 1.48
C 0.34 -0.11 -1.39
SMILES: CN(/C=C\c1ccc(C(F)(F)F)cc1)C[SiH3]

36
C13H20ClNSi
H 1.60 -1.39 -1.21
C -0.63 2.77 3.49
C -1.69 -2.16 -1.87
C 0.12 -1.04 0.25
H -0.67 -0.26 2.60
C 0.33 0.13 2.37
H 2.69 -1.62 0.76
H -1.91 1.79 0.64
C -1.95 -2.65 -4.21
H -2.13 -2.12 -0.88
H 2.55 2.51 2.49
H -3.54 -2.79 -2.78
H -0.19 -2.46 -5.41
H -0.77 3.85 3.34
H -1.03 3.27 0.25
Si 0.16 1.99 1.99
H -0.94 -1.00 0.47
H 2.81 -0.45 2.09
C -0.34 -1.85 -2.05
Cl -2.95 -3.15 -5.53
H 1.23 -1.74 -3.52
C 2.33 -0.66 1.13
C -0.61 -2.37 -4.42
C -0.91 2.21 0.49
N 0.90 -0.71 1.32
C 1.84 2.75 1.69
H -0.02 2.64 4.38
C 0.18 -1.97 -3.35
H 1.76 3.84 1.64
H 2.27 2.42 0.75
H -0.48 1.71 -0.38
C 0.54 -1.41 -0.97
H 2.64 0.11 0.41
H 0.91 -0.01 3.28
H -1.61 2.34 3.69
C -2.50 -2.55 -2.93
SMILES: CN(/C=C/c1ccc(Cl)cc1)C[Si](C)(C)C

36
C13H20ClNSi
H -2.61 1.67 1.37
C 1.72 -3.55 -0.34
C 1.14 -2.31 -0.06
H 1.15 0.73 -1.76
H -0.39 -3.18 2.86
H -0.11 -1.26 1.34
C 1.79 0.68 1.35
H -1.81 4.53 0.32
H 2.05 -5.58 0.29
C 0.37 -2.20 1.11
H -1.25 0.60 -2.51
C -1.82 4.12 -0.69
H -1.10 4.70 -1.28
H 0.23 2.62 1.08
C -2.60 1.33 0.33
H 2.30 -3.66 -1.25
H -2.81 4.29 -1.11
C -1.42 1.68 -2.46
H 2.12 -0.35 1.46
C 0.21 -3.28 1.97
H 1.60 -1.53 -2.02
H -2.39 1.89 -2.91
H -0.66 2.17 -3.07
H 1.08 2.73 -0.44
H -2.33 0.27 0.33
C 1.58 -4.63 0.52
C 1.08 0.10 -0.87
Si -1.39 2.30 -0.70
N 0.76 0.77 0.32
H 2.66 1.30 1.10
Cl 0.64 -5.83 2.75
C 1.29 -1.22 -1.03
C 0.32 2.15 0.10
H -3.61 1.41 -0.06
H 1.38 1.01 2.30
C 0.83 -4.48 1.67
SMILES: CN(/C=C\c1ccc(Cl)cc1)C[Si](C)(C)C